## Reaction energies, calculated (gas phase, 298.15 K, ±3 kJ/mol)

{"reaction": "CS(=O)(=O)NCC(Cl)c1ccccc1 + hydrogen chloride (Cl) = CS(=O)(=O)NCCc1ccccc1 + chlorine (ClCl)", "type": "reverse of the chlorination of a saturated carbon", "heat_of_reaction_kj_per_mol": 123.7, "delta_g_kj_per_mol": 121.5}
{"reaction": "NCNS(=O)(=O)CCl + hydrogen chloride (Cl) = CS(=O)(=O)NCN + chlorine (ClCl)", "type": "reverse of the chlorination of a saturated carbon", "heat_of_reaction_kj_per_mol": 96.8, "delta_g_kj_per_mol": 94.8}
{"reaction": "CS(=O)(=O)NC(S)Cl + hydrogen chloride (Cl) = CS(=O)(=O)NCS + chlorine (ClCl)", "type": "reverse of the chlorination of a saturated carbon", "heat_of_reaction_kj_per_mol": 116.3, "delta_g_kj_per_mol": 114.1}
{"reaction": "acetic acid (CC(=O)O) + CSCNS(C)(=O)=O = CSCNS(=O)(=O)CC(=O)O + methane (C)", "type": "reverse of the exchange of groups with methane", "heat_of_reaction_kj_per_mol": -1.9, "delta_g_kj_per_mol": 12.9}
{"reaction": "CSCNS(=O)(=O)CC(C)(C)CCl + hydrogen chloride (Cl) = CSCNS(=O)(=O)CC(C)(C)C + chlorine (ClCl)", "type": "reverse of the chlorination of a saturated carbon", "heat_of_reaction_kj_per_mol": 121.1, "delta_g_kj_per_mol": 117.4}
{"reaction": "CN=C(C)CS(=O)(=O)NCSC + water (O) = CSCNS(=O)(=O)CC(C)=O + methylamine (CN)", "type": "reverse of the imine formation with methylamine", "heat_of_reaction_kj_per_mol": 9.3, "delta_g_kj_per_mol": 5.7}